Bond strengths, computed (gas phase, 298.15 K, some bonds left out, ±0.03 eV)

**COC1C2CCNC21**

{"bond": "C-H", "radicals_formed": "COC1[C]2CCNC21 + [H]", "bond_dissociation_enthalpy_ev": 4.645}
{"bond": "C-H", "radicals_formed": "COC1[C]2NCCC21 + [H]", "bond_dissociation_enthalpy_ev": 4.466}
{"bond": "C-H", "radicals_formed": "CO[C]1C2CCNC12 + [H]", "bond_dissociation_enthalpy_ev": 4.377}
{"bond": "C-H", "radicals_formed": "[CH2]OC1C2CCNC21 + [H]", "bond_dissociation_enthalpy_ev": 4.179}
{"bond": "C-H", "radicals_formed": "COC1C2[CH]CNC21 + [H]", "bond_dissociation_enthalpy_ev": 4.148}
{"bond": "C-O", "radicals_formed": "C[O] + [CH]1C2CCNC12", "bond_dissociation_enthalpy_ev": 3.978}
{"bond": "C-H", "radicals_formed": "COC1C2C[CH]NC21 + [H]", "bond_dissociation_enthalpy_ev": 3.909}
{"bond": "N-H", "radicals_formed": "COC1C2CC[N]C21 + [H]", "bond_dissociation_enthalpy_ev": 3.792}

**COC1CC(C#CCc2nnon2)C(NCc2ccccc2)C1**

{"bond": "C-C", "radicals_formed": "COC1C[CH]C(NCc2ccccc2)C1 + [C]#CCc1nnon1", "bond_dissociation_enthalpy_ev": 5.497}
{"bond": "C-C", "radicals_formed": "[C]#CC1CC(OC)CC1NCc1ccccc1 + [CH2]c1nnon1", "bond_dissociation_enthalpy_ev": 4.935}
{"bond": "C-H", "radicals_formed": "COC1CC(C#CCc2nnon2)C(NCc2cc[c]cc2)C1 + [H]", "bond_dissociation_enthalpy_ev": 4.891}
{"bond": "C-H", "radicals_formed": "COC1CC(C#CCc2nnon2)C(NCc2c[c]ccc2)C1 + [H]", "bond_dissociation_enthalpy_ev": 4.874}
{"bond": "C-H", "radicals_formed": "COC1CC(C#CCc2nnon2)C(NCc2[c]cccc2)C1 + [H]", "bond_dissociation_enthalpy_ev": 4.872}
{"bond": "C-C", "radicals_formed": "[CH2]C#CC1CC(OC)CC1NCc1ccccc1 + [c]1nnon1", "bond_dissociation_enthalpy_ev": 4.489}
{"bond": "C-H", "radicals_formed": "COC1[CH]C(C#CCc2nnon2)C(NCc2ccccc2)C1 + [H]", "bond_dissociation_enthalpy_ev": 4.316}
{"bond": "C-H", "radicals_formed": "COC1[CH]C(NCc2ccccc2)C(C#CCc2nnon2)C1 + [H]", "bond_dissociation_enthalpy_ev": 4.295}
{"bond": "C-C", "radicals_formed": "[CH2]NC1CC(OC)CC1C#CCc1nnon1 + [c]1ccccc1", "bond_dissociation_enthalpy_ev": 4.162}
{"bond": "C-H", "radicals_formed": "[CH2]OC1CC(C#CCc2nnon2)C(NCc2ccccc2)C1 + [H]", "bond_dissociation_enthalpy_ev": 4.154}
{"bond": "C-H", "radicals_formed": "CO[C]1CC(C#CCc2nnon2)C(NCc2ccccc2)C1 + [H]", "bond_dissociation_enthalpy_ev": 4.139}
{"bond": "N-H", "radicals_formed": "COC1CC(C#CCc2nnon2)C([N]Cc2ccccc2)C1 + [H]", "bond_dissociation_enthalpy_ev": 4.116}
{"bond": "C-H", "radicals_formed": "COC1C[C](NCc2ccccc2)C(C#CCc2nnon2)C1 + [H]", "bond_dissociation_enthalpy_ev": 3.996}
{"bond": "C-H", "radicals_formed": "COC1C[C](C#CCc2nnon2)C(NCc2ccccc2)C1 + [H]", "bond_dissociation_enthalpy_ev": 3.742}
{"bond": "C-N", "radicals_formed": "COC1C[CH]C(C#CCc2nnon2)C1 + [NH]Cc1ccccc1", "bond_dissociation_enthalpy_ev": 3.691}
{"bond": "C-O", "radicals_formed": "C[O] + C(#CC1C[CH]CC1NCc1ccccc1)Cc1nnon1", "bond_dissociation_enthalpy_ev": 3.678}
{"bond": "C-O", "radicals_formed": "[CH3] + [O]C1CC(C#CCc2nnon2)C(NCc2ccccc2)C1", "bond_dissociation_enthalpy_ev": 3.606}
{"bond": "C-H", "radicals_formed": "COC1CC(C#C[CH]c2nnon2)C(NCc2ccccc2)C1 + [H]", "bond_dissociation_enthalpy_ev": 3.528}
{"bond": "C-H", "radicals_formed": "COC1CC(C#CCc2nnon2)C(N[CH]c2ccccc2)C1 + [H]", "bond_dissociation_enthalpy_ev": 3.503}
{"bond": "C-N", "radicals_formed": "COC1CC([NH])C(C#CCc2nnon2)C1 + [CH2]c1ccccc1", "bond_dissociation_enthalpy_ev": 3.147}